## Reaction energies (calculated, isolated molecules, 298.15 K, ±0.5 kcal/mol)

reaction: heat of reaction (kcal/mol)
- CC(C)CC=C=O + methane (C) = ketene (C=C=O) + CCC(C)C: 2.1
- CC(F)=C=O + chlorine (ClCl) = O=C=C(F)CCl + hydrogen chloride (Cl): -25.7
- CC(N)=C=O + methane (C) = ethane (CC) + NC=C=O: 4.9
- CC(O)=C=O + methane (C) = ethane (CC) + O=C=CO: 5.9
- CCC(=C=O)CB(O)O + methane (C) = CB(O)O + CCC(C)=C=O: 1.6
- CCC(=C=O)C[N+](=O)[O-] + chlorine (ClCl) = O=C=C(CCCl)C[N+](=O)[O-] + hydrogen chloride (Cl): -28.4
- CCC(C)=C=O + methane (C) = ethane (CC) + CCC=C=O: 3.3
- CCC(O)=C=O + methane (C) = propane (CCC) + O=C=CO: 6.1
- CCCC=C=O + chlorine (ClCl) = O=C=CCCCCl + hydrogen chloride (Cl): -29.2
- CN(C)CC(S)=C=O + methane (C) = CC(S)=C=O + trimethylamine (CN(C)C): 5.2
- COC(=O)CC(F)=C=O + water (O) = methanol (CO) + O=C=C(F)CC(=O)O: 4.1
- COC(C)=C=O + chlorine (ClCl) = CC(=C=O)OCCl + hydrogen chloride (Cl): -31.5